One bond to hydrogen stretched or pressed: computed positions (Å) and forces (eV/Å, ±0.009); atoms in the order of the SMILES, hydrogens last

molecule,bond,relaxed length (Å),length (Å),"force on H, away from its neighbour (eV/Å)",energy above the relaxed shape (eV)
COC(=O)[C@H](O)[C@H](O)C[C@@H]1CO1,C11–H23,1.082,0.951,6.656,0.381

COC(=O)[C@H](O)[C@H](O)C[C@@H]1CO1

atom,x (Å),y (Å),z (Å),Fx (eV/Å),Fy (eV/Å),Fz (eV/Å)
C1,-2.143,-1.631,1.530,0.000,-0.013,-0.018
O2,-1.085,-1.045,0.757,-0.003,0.005,-0.005
C3,0.127,-1.209,1.272,-0.024,-0.010,0.015
O4,0.355,-1.822,2.288,0.009,0.003,0.008
C5,1.235,-0.579,0.448,0.012,0.015,-0.012
O6,2.459,-0.825,1.108,0.003,-0.017,0.025
C7,1.104,0.941,0.325,0.015,-0.006,-0.022
O8,0.894,1.508,1.605,-0.034,0.016,-0.017
C9,0.005,1.443,-0.592,-0.011,0.023,0.025
C10,0.265,1.106,-2.029,-0.039,-0.073,0.027
C11,-0.822,0.800,-2.955,-0.887,-1.043,6.323
O12,-0.002,-0.246,-2.429,0.093,-0.027,0.048
H13,-3.055,-1.400,0.992,0.015,0.000,0.008
H14,-2.159,-1.198,2.526,-0.006,0.002,0.001
H15,-2.001,-2.705,1.604,-0.002,0.006,0.003
H16,1.227,-1.035,-0.545,-0.009,0.003,-0.002
H17,2.258,-1.444,1.823,0.004,0.011,-0.012
H18,2.070,1.274,-0.076,-0.005,-0.004,0.007
H19,1.614,1.202,2.165,0.027,-0.014,0.011
H20,-0.029,2.530,-0.485,0.004,-0.013,0.001
H21,-0.960,1.045,-0.286,0.007,0.003,-0.003
H22,1.184,1.499,-2.452,0.001,-0.001,0.001
H23,-0.714,0.965,-3.885,0.807,1.131,-6.510
H24,-1.840,0.806,-2.584,0.019,0.004,0.098